Conformers (calculated, isolated molecules, atoms numbered as in the SMILES, hydrogens last, ±0.1 kcal/mol):

**C=C(C)CSCC(=O)O**

conformer  shape                                                                                       energy above the lowest (kcal/mol)
1          C1-C2-C4-S5 108°; C2-C4-S5-C6 -66°; C4-S5-C6-C7 -72°; S5-C6-C7-O8 86°; C6-C7-O9-H19 176°    0.00
2          C1-C2-C4-S5 -110°; C2-C4-S5-C6 57°; C4-S5-C6-C7 66°; S5-C6-C7-O8 -14°; C6-C7-O9-H19 178°    1.01
3          C1-C2-C4-S5 107°; C2-C4-S5-C6 -65°; C4-S5-C6-C7 -67°; S5-C6-C7-O8 152°; C6-C7-O9-H19 6°     1.69
4          C1-C2-C4-S5 -112°; C2-C4-S5-C6 69°; C4-S5-C6-C7 -74°; S5-C6-C7-O8 145°; C6-C7-O9-H19 -177°  2.20
5          C1-C2-C4-S5 105°; C2-C4-S5-C6 -64°; C4-S5-C6-C7 81°; S5-C6-C7-O8 -159°; C6-C7-O9-H19 -8°    2.32

19
C=C(C)CSCC(=O)O conformer 1, 0.00 kcal/mol
C 0.710 -0.643 1.751
C 0.327 0.566 1.329
C -0.515 1.491 2.153
C 0.719 1.045 -0.035
S -0.684 1.086 -1.196
C -1.028 -0.687 -1.315
C 0.052 -1.361 -2.107
O 1.091 -1.765 -1.649
O -0.248 -1.437 -3.416
H 0.429 -1.005 2.731
H 1.310 -1.288 1.124
H -1.431 1.750 1.622
H 0.019 2.423 2.348
H -0.779 1.039 3.107
H 1.507 0.429 -0.463
H 1.060 2.081 -0.008
H -1.069 -1.115 -0.316
H -1.990 -0.779 -1.812
H 0.521 -1.829 -3.850

19
C=C(C)CSCC(=O)O conformer 2, 1.01 kcal/mol
C 0.833 -1.324 0.984
C 1.040 -0.896 -0.265
C 1.038 -1.815 -1.448
C 1.266 0.560 -0.533
S -0.125 1.348 -1.405
C -1.471 0.976 -0.282
C -1.393 1.647 1.066
O -0.441 2.200 1.545
O -2.566 1.514 1.721
H 0.663 -2.370 1.198
H 0.844 -0.634 1.818
H 2.009 -1.793 -1.947
H 0.295 -1.499 -2.180
H 0.826 -2.840 -1.151
H 2.107 0.707 -1.212
H 1.451 1.111 0.385
H -2.393 1.281 -0.776
H -1.541 -0.099 -0.105
H -2.442 1.928 2.585

19
C=C(C)CSCC(=O)O conformer 3, 1.69 kcal/mol
C -0.426 1.234 1.419
C 0.705 0.714 0.934
C 1.944 1.523 0.705
C 0.773 -0.737 0.567
S 0.786 -0.997 -1.238
C -0.862 -0.384 -1.619
C -2.002 -1.226 -1.062
O -3.070 -0.754 -0.794
O -1.752 -2.536 -0.911
H -1.308 0.626 1.569
H -0.492 2.282 1.678
H 2.774 1.126 1.293
H 1.791 2.563 0.983
H 2.244 1.482 -0.343
H 1.705 -1.189 0.910
H -0.058 -1.296 0.995
H -0.993 0.635 -1.265
H -0.944 -0.385 -2.707
H -0.813 -2.683 -1.114

19
C=C(C)CSCC(=O)O conformer 4, 2.20 kcal/mol
C -0.668 0.338 1.699
C -0.092 1.018 0.705
C 1.324 1.503 0.763
C -0.853 1.312 -0.553
S -0.230 0.420 -2.007
C -0.697 -1.259 -1.561
C 0.102 -1.959 -0.487
O -0.381 -2.727 0.304
O 1.419 -1.701 -0.546
H -0.127 0.106 2.606
H -1.689 -0.011 1.626
H 1.790 1.237 1.709
H 1.906 1.069 -0.051
H 1.362 2.588 0.650
H -0.758 2.364 -0.828
H -1.912 1.084 -0.434
H -1.744 -1.304 -1.270
H -0.577 -1.843 -2.475
H 1.823 -2.234 0.150

**C=C(C)CSCC(C)C**

conformer  shape                                                                     energy above the lowest (kcal/mol)
1          C1-C2-C4-S5 112°; C2-C4-S5-C6 -59°; C4-S5-C6-C7 -69°; S5-C6-C7-C8 173°    0.00
2          C1-C2-C4-S5 115°; C2-C4-S5-C6 -63°; C4-S5-C6-C7 95°; S5-C6-C7-C8 64°      0.63
3          C1-C2-C4-S5 111°; C2-C4-S5-C6 -67°; C4-S5-C6-C7 -177°; S5-C6-C7-C8 -65°   0.89
4          C1-C2-C4-S5 -111°; C2-C4-S5-C6 65°; C4-S5-C6-C7 99°; S5-C6-C7-C8 -62°     0.90
5          C1-C2-C4-S5 111°; C2-C4-S5-C6 -65°; C4-S5-C6-C7 -180°; S5-C6-C7-C8 -171°  0.96

**C=C(C)CSCC(F)F**

conformer  shape                                                                    energy above the lowest (kcal/mol)
1          C1-C2-C4-S5 110°; C2-C4-S5-C6 -63°; C4-S5-C6-C7 -82°; S5-C6-C7-F8 70°    0.00
2          C1-C2-C4-S5 -113°; C2-C4-S5-C6 64°; C4-S5-C6-C7 -95°; S5-C6-C7-F8 177°   1.25
3          C1-C2-C4-S5 113°; C2-C4-S5-C6 -65°; C4-S5-C6-C7 -83°; S5-C6-C7-F8 173°   1.45
4          C1-C2-C4-S5 105°; C2-C4-S5-C6 160°; C4-S5-C6-C7 77°; S5-C6-C7-F8 174°    2.20
5          C1-C2-C4-S5 115°; C2-C4-S5-C6 -61°; C4-S5-C6-C7 -160°; S5-C6-C7-F8 179°  2.46

19
C=C(C)CSCC(F)F conformer 1, 0.00 kcal/mol
C 1.771 0.544 0.685
C 1.362 -0.393 -0.175
C 1.974 -0.573 -1.531
C 0.235 -1.310 0.187
S -1.275 -0.993 -0.782
C -1.672 0.685 -0.268
C -2.402 0.746 1.047
F -1.576 0.391 2.069
F -2.794 2.026 1.289
H 1.307 0.651 1.657
H 2.583 1.214 0.439
H 1.218 -0.465 -2.309
H 2.763 0.154 -1.706
H 2.396 -1.575 -1.630
H 0.479 -2.344 -0.060
H -0.000 -1.251 1.246
H -2.321 1.099 -1.038
H -0.768 1.291 -0.209
H -3.279 0.103 1.089

19
C=C(C)CSCC(F)F conformer 2, 1.25 kcal/mol
C -1.949 -0.318 -0.110
C -0.969 0.208 -0.849
C -0.817 1.683 -1.065
C 0.049 -0.677 -1.503
S 1.726 -0.500 -0.823
C 1.443 -1.073 0.863
C 1.171 0.049 1.832
F 0.902 -0.480 3.059
F 2.278 0.822 1.971
H -2.042 -1.388 0.020
H -2.688 0.307 0.372
H -0.912 1.922 -2.125
H -1.570 2.243 -0.515
H 0.173 2.017 -0.752
H -0.244 -1.724 -1.440
H 0.166 -0.417 -2.556
H 2.339 -1.595 1.196
H 0.606 -1.769 0.877
H 0.339 0.689 1.549

19
C=C(C)CSCC(F)F conformer 3, 1.45 kcal/mol
C 1.507 -1.350 0.171
C 0.212 -1.348 0.495
C -0.718 -2.462 0.122
C -0.379 -0.198 1.252
S -1.575 0.770 0.278
C -0.479 1.417 -0.995
C 0.262 2.651 -0.551
F 1.181 2.988 -1.499
F -0.590 3.700 -0.438
H 2.159 -0.535 0.457
H 1.948 -2.172 -0.375
H -1.534 -2.090 -0.498
H -0.193 -3.245 -0.420
H -1.168 -2.900 1.015
H -0.963 -0.550 2.103
H 0.400 0.461 1.631
H -1.090 1.676 -1.859
H 0.236 0.649 -1.287
H 0.784 2.539 0.399

19
C=C(C)CSCC(F)F conformer 4, 2.20 kcal/mol
C -2.197 1.088 -1.410
C -1.692 0.596 -0.277
C -2.327 0.823 1.062
C -0.432 -0.219 -0.298
S 0.936 0.810 0.326
C 2.139 -0.445 0.791
C 2.861 -1.043 -0.387
F 3.845 -1.873 0.055
F 2.011 -1.805 -1.127
H -3.100 1.683 -1.409
H -1.717 0.906 -2.362
H -1.615 1.273 1.754
H -2.644 -0.127 1.497
H -3.195 1.473 0.980
H -0.203 -0.565 -1.302
H -0.518 -1.082 0.364
H 1.668 -1.244 1.363
H 2.872 0.050 1.426
H 3.307 -0.300 -1.045

**C=C(C)CSC[C@@H]1CO1**

conformer  shape                                                                   energy above the lowest (kcal/mol)
1          C1-C2-C4-S5 107°; C2-C4-S5-C6 -68°; C4-S5-C6-C7 -73°; S5-C6-C7-C8 150°  0.00
2          C1-C2-C4-S5 -110°; C2-C4-S5-C6 61°; C4-S5-C6-C7 78°; S5-C6-C7-C8 24°    0.58
3          C1-C2-C4-S5 111°; C2-C4-S5-C6 -61°; C4-S5-C6-C7 -74°; S5-C6-C7-C8 -92°  1.54
4          C1-C2-C4-S5 -114°; C2-C4-S5-C6 64°; C4-S5-C6-C7 -94°; S5-C6-C7-C8 -92°  1.62

**C=C(C)CSCCC(=O)O**

conformer  shape                                                                                    energy above the lowest (kcal/mol)
1          C1-C2-C4-S5 -116°; C2-C4-S5-C6 58°; C4-S5-C6-C7 62°; S5-C6-C7-C8 51°; C6-C7-C8-O9 -124°  0.00
2          C1-C2-C4-S5 -121°; C2-C4-S5-C6 60°; C4-S5-C6-C7 -163°; S5-C6-C7-C8 73°; C6-C7-C8-O9 26°  0.47
3          C1-C2-C4-S5 117°; C2-C4-S5-C6 -61°; C4-S5-C6-C7 90°; S5-C6-C7-C8 53°; C6-C7-C8-O9 -131°  0.50
4          C1-C2-C4-S5 111°; C2-C4-S5-C6 -65°; C4-S5-C6-C7 -166°; S5-C6-C7-C8 75°; C6-C7-C8-O9 31°  0.97
5          C1-C2-C4-S5 -14°; C2-C4-S5-C6 -87°; C4-S5-C6-C7 73°; S5-C6-C7-C8 -86°; C6-C7-C8-O9 -17°  1.03

**C=C(C)CSCCOC**

conformer  shape                                                                                     energy above the lowest (kcal/mol)
1          C1-C2-C4-S5 108°; C2-C4-S5-C6 -64°; C4-S5-C6-C7 -82°; S5-C6-C7-O8 70°; C6-C7-O8-C9 -178°  0.00
2          C1-C2-C4-S5 113°; C2-C4-S5-C6 -63°; C4-S5-C6-C7 96°; S5-C6-C7-O8 179°; C6-C7-O8-C9 179°   0.91
3          C1-C2-C4-S5 -114°; C2-C4-S5-C6 58°; C4-S5-C6-C7 74°; S5-C6-C7-O8 -179°; C6-C7-O8-C9 81°   1.26
4          C1-C2-C4-S5 -114°; C2-C4-S5-C6 59°; C4-S5-C6-C7 75°; S5-C6-C7-O8 69°; C6-C7-O8-C9 -179°   1.60
5          C1-C2-C4-S5 113°; C2-C4-S5-C6 -62°; C4-S5-C6-C7 97°; S5-C6-C7-O8 178°; C6-C7-O8-C9 82°    1.73